**Conformers (computed, isolated molecules, atoms numbered as in the SMILES, hydrogens last, ±0.4 kJ/mol)**

**CC(=O)CCO/C=C/S**

conformer: shape, relative energy (kJ/mol)
1: C1-C2-C4-C5 -178°; C2-C4-C5-O6 -179°; C4-C5-O6-C7 179°; C5-O6-C7-C8 1°; C7-C8-S9-H19 115°, 0.00
2: C1-C2-C4-C5 40°; C2-C4-C5-O6 58°; C4-C5-O6-C7 -178°; C5-O6-C7-C8 0°; C7-C8-S9-H19 114°, 4.71
3: C1-C2-C4-C5 180°; C2-C4-C5-O6 180°; C4-C5-O6-C7 180°; C5-O6-C7-C8 0°; C7-C8-S9-H19 0°, 8.16
4: C1-C2-C4-C5 -142°; C2-C4-C5-O6 80°; C4-C5-O6-C7 -68°; C5-O6-C7-C8 139°; C7-C8-S9-H19 5°, 12.06
5: C1-C2-C4-C5 -42°; C2-C4-C5-O6 -58°; C4-C5-O6-C7 179°; C5-O6-C7-C8 0°; C7-C8-S9-H19 -3°, 12.26

**CC(=O)CCO/C=C\S**

1: C1-C2-C4-C5 129°; C2-C4-C5-O6 -74°; C4-C5-O6-C7 78°; C5-O6-C7-C8 -144°; C7-C8-S9-H19 -4°, 0.00
2: C1-C2-C4-C5 -113°; C2-C4-C5-O6 61°; C4-C5-O6-C7 72°; C5-O6-C7-C8 -156°; C7-C8-S9-H19 -5°, 0.46
3: C1-C2-C4-C5 154°; C2-C4-C5-O6 -81°; C4-C5-O6-C7 81°; C5-O6-C7-C8 -162°; C7-C8-S9-H19 -2°, 1.27
4: C1-C2-C4-C5 180°; C2-C4-C5-O6 -180°; C4-C5-O6-C7 -178°; C5-O6-C7-C8 -173°; C7-C8-S9-H19 1°, 1.98

**CC(=O)CCO/C=C\[SiH3]**

1: C1-C2-C4-C5 134°; C2-C4-C5-O6 -73°; C4-C5-O6-C7 85°; C5-O6-C7-C8 -155°, 0.00
2: C1-C2-C4-C5 -150°; C2-C4-C5-O6 77°; C4-C5-O6-C7 -88°; C5-O6-C7-C8 162°, 0.03
3: C1-C2-C4-C5 -115°; C2-C4-C5-O6 63°; C4-C5-O6-C7 -177°; C5-O6-C7-C8 -179°, 0.74
4: C1-C2-C4-C5 178°; C2-C4-C5-O6 179°; C4-C5-O6-C7 -172°; C5-O6-C7-C8 -173°, 1.28
5: C1-C2-C4-C5 175°; C2-C4-C5-O6 -178°; C4-C5-O6-C7 -79°; C5-O6-C7-C8 156°, 2.65

**CC(=O)CCO/C=C/c1ccc(N)cc1**

1: C1-C2-C4-C5 -179°; C2-C4-C5-O6 -180°; C4-C5-O6-C7 179°; C5-O6-C7-C8 1°; C7-C8-C9-C10 23°, 0.00
2: C1-C2-C4-C5 175°; C2-C4-C5-O6 178°; C4-C5-O6-C7 180°; C5-O6-C7-C8 0°; C7-C8-C9-C10 11°, 0.26
3: C1-C2-C4-C5 40°; C2-C4-C5-O6 58°; C4-C5-O6-C7 -178°; C5-O6-C7-C8 0°; C7-C8-C9-C10 -156°, 3.24
4: C1-C2-C4-C5 -136°; C2-C4-C5-O6 77°; C4-C5-O6-C7 -71°; C5-O6-C7-C8 144°; C7-C8-C9-C10 23°, 3.41
5: C1-C2-C4-C5 -176°; C2-C4-C5-O6 -179°; C4-C5-O6-C7 78°; C5-O6-C7-C8 3°; C7-C8-C9-C10 22°, 4.92